Conformers, calculated (isolated molecules, atoms numbered as in the SMILES, hydrogens last, ±0.4 kJ/mol):

NC[C@H]1N[C@@H]1c1cccs1

{"conformer": "1", "shape": "H11-N1-C2-C3 -63°; N1-C2-C3-N4 77°; N4-C5-C6-C7 -89°", "relative_energy_kj_per_mol": 0.0}
{"conformer": "2", "shape": "H11-N1-C2-C3 177°; N1-C2-C3-N4 -39°; N4-C5-C6-C7 -91°", "relative_energy_kj_per_mol": 0.1}
{"conformer": "3", "shape": "H11-N1-C2-C3 62°; N1-C2-C3-N4 74°; N4-C5-C6-C7 -94°", "relative_energy_kj_per_mol": 1.4}
{"conformer": "4", "shape": "H11-N1-C2-C3 176°; N1-C2-C3-N4 -40°; N4-C5-C6-C7 57°", "relative_energy_kj_per_mol": 1.7}
{"conformer": "5", "shape": "H11-N1-C2-C3 -175°; N1-C2-C3-N4 -160°; N4-C5-C6-C7 -98°", "relative_energy_kj_per_mol": 2.8}

FC(F)(F)c1ccc([C@H]2C=CCC[C@H]2[SiH3])cc1

{"conformer": "1", "shape": "F1-C2-C5-C6 81°; C7-C8-C9-C10 -42°", "relative_energy_kj_per_mol": 0.0}
{"conformer": "2", "shape": "F1-C2-C5-C6 -87°; C7-C8-C9-C10 153°", "relative_energy_kj_per_mol": 2.3}
{"conformer": "3", "shape": "F1-C2-C5-C6 100°; C7-C8-C9-C10 155°", "relative_energy_kj_per_mol": 2.5}

FC(F)(F)c1ccc([C@H]2C=CCC[C@@H]2[SiH3])cc1

{"conformer": "1", "shape": "F1-C2-C5-C6 144°; C7-C8-C9-C10 127°", "relative_energy_kj_per_mol": 0.0}
{"conformer": "2", "shape": "F1-C2-C5-C6 24°; C7-C8-C9-C10 -32°", "relative_energy_kj_per_mol": 3.1}